Calculated bond dissociation enthalpies (isolated molecules, 298.15 K, some bonds left out, from a machine-learned potential, ±0.6 kcal/mol)

CC(C)(C)N1CCOC(S(C)(=O)=O)C1

bond: radicals formed, bond dissociation enthalpy (kcal/mol)
C-H: [CH2]S(=O)(=O)C1CN(C(C)(C)C)CCO1 + [H] (hydrogen atom), 104.8
C-H: [CH2]C(C)(C)N1CCOC(S(C)(=O)=O)C1 + [H] (hydrogen atom), 101.4
C-H: CC(C)(C)N1C[CH]OC(S(C)(=O)=O)C1 + [H] (hydrogen atom), 97.9
C-H: CC(C)(C)N1[CH]C(S(C)(=O)=O)OCC1 + [H] (hydrogen atom), 88.2
C-C: [CH3] (methyl radical) + C[C](C)N1CCOC(S(C)(=O)=O)C1, 82.0
C-N: C[C](C)C (tert-butyl radical) + CS(=O)(=O)C1C[N]CCO1, 77.4
C-S: CC(C)(C)N1CCOC([S](=O)=O)C1 + [CH3] (methyl radical), 68.3
C-S: CC(C)(C)N1C[CH]OCC1 + C[S](=O)=O, 68.2

CC(C)(C)N1CCOC(S)C1

C-H: [CH2]C(C)(C)N1CCOC(S)C1 + [H] (hydrogen atom), 100.3
C-H: CC(C)(C)N1C[CH]OC(S)C1 + [H] (hydrogen atom), 98.0
C-H: CC(C)(C)N1CCO[C](S)C1 + [H] (hydrogen atom), 93.8
C-H: CC(C)(C)N1[CH]C(S)OCC1 + [H] (hydrogen atom), 91.8
C-H: CC(C)(C)N1[CH]COC(S)C1 + [H] (hydrogen atom), 91.6
S-H: CC(C)(C)N1CCOC([S])C1 + [H] (hydrogen atom), 86.6
C-C: [CH3] (methyl radical) + C[C](C)N1CCOC(S)C1, 80.6
C-N: C[C](C)C (tert-butyl radical) + SC1C[N]CCO1, 76.4
C-S: CC(C)(C)N1C[CH]OCC1 + [SH] (sulfanyl radical), 73.4

CC(C)(C)N1CCOC([N+](=O)[O-])C1

C-H: [CH2]C(C)(C)N1CCOC([N+](=O)[O-])C1 + [H] (hydrogen atom), 101.5
C-H: CC(C)(C)N1C[CH]OC([N+](=O)[O-])C1 + [H] (hydrogen atom), 97.9
C-H: CC(C)(C)N1[CH]C([N+](=O)[O-])OCC1 + [H] (hydrogen atom), 86.8
C-C: [CH3] (methyl radical) + C[C](C)N1CCOC([N+](=O)[O-])C1, 80.8
C-N: C[C](C)C (tert-butyl radical) + O=[N+]([O-])C1C[N]CCO1, 75.5
C-N: CC(C)(C)N1C[CH]OCC1 + O=[N+][O-], 58.4

CC(C)(C)N1CCOC(c2ccccc2)C1

C-H: CC(C)(C)N1CCOC(c2cc[c]cc2)C1 + [H] (hydrogen atom), 112.8
C-H: CC(C)(C)N1CCOC(c2c[c]ccc2)C1 + [H] (hydrogen atom), 112.4
C-H: CC(C)(C)N1CCOC(c2[c]cccc2)C1 + [H] (hydrogen atom), 112.3
C-C: CC(C)(C)N1C[CH]OCC1 + [c]1ccccc1 (phenyl radical), 101.8
C-H: [CH2]C(C)(C)N1CCOC(c2ccccc2)C1 + [H] (hydrogen atom), 101.4
C-H: CC(C)(C)N1C[CH]OC(c2ccccc2)C1 + [H] (hydrogen atom), 97.3
C-H: CC(C)(C)N1[CH]C(c2ccccc2)OCC1 + [H] (hydrogen atom), 92.4
C-H: CC(C)(C)N1[CH]COC(c2ccccc2)C1 + [H] (hydrogen atom), 92.1
C-H: CC(C)(C)N1CCO[C](c2ccccc2)C1 + [H] (hydrogen atom), 86.7
C-C: [CH3] (methyl radical) + C[C](C)N1CCOC(c2ccccc2)C1, 81.4
C-N: C[C](C)C (tert-butyl radical) + c1ccc(C2C[N]CCO2)cc1, 76.2